Computed forces (±0.009 eV/Å), one bond to hydrogen stretched or pressed. Atoms in the order of the SMILES, hydrogens last

molecule	bond	relaxed length (Å)	length (Å)	force on H, away from its neighbour (eV/Å)	energy above the relaxed shape (eV)
C#CCCSC[SiH3]	Si7–H15	1.48	1.62	-1.95	0.16
CN(/C=C\CC(=O)O)COC(F)(F)F	C1–H15	1.09	0.96	6.36	0.36
O=S(=O)(OC[SiH3])c1ccccc1	C5–H13	1.10	1.31	-3.81	0.52
N#C[C@H]1CC[C@H](C2CC2)C1	C8–H19	1.07	1.29	-4.17	0.55
C=C(/C=C/c1ccc(C)cc1)CC(C)=O	C7–H21	1.08	0.95	6.66	0.38
O=C(CCF)NCBr	C4–H11	1.09	1.00	3.71	0.15
C=C(CO/C=C\COC)OC(C)=O	C12–H25	1.10	1.42	-4.50	1.00